Bonds broken and formed, calculated (isolated molecules, 298.15 K, bond dissociation enthalpies in kcal/mol, ±0.5 kcal/mol)

O=CC(F)(F)F + chloromethane, CCl -> fluoromethane, CF + O=CC(F)(F)Cl: ΔH 12.9 kcal/mol
  broken: F-C in O=CC(F)(F)F 115.1, C-Cl in chloromethane, CCl 83.6
  formed: F-C in fluoromethane, CF 110.3, C-Cl in O=CC(F)(F)Cl 75.5